Isomers, calculated (isolated molecules, 298.15 K, from a machine-learned potential, ±0.8 kJ/mol)

C7H12OS

isomer: ΔH relative to the lowest isomer listed (kJ/mol)
O=C[C@H]1CCC[C@@H](S)C1: 0
O=C[C@H]1CCC[C@H](S)C1: 1

C15H15N5O2S

CSc1cnc2c(c1)CC[C@H](C(=O)O)[C@H]2/C=N\c1ccnnn1: 0
CSc1cnc2c(c1)CC[C@H](C(=O)O)[C@H]2/C=N/c1ccnnn1: 3
CSc1cnc2c(c1)CC[C@H](C(=O)O)[C@@H]2/C=N\c1ccnnn1: 5
CSc1cnc2c(c1)CC[C@H](C(=O)O)[C@@H]2/C=N/c1ccnnn1: 7

C5H8O2S

COC(=O)/C=C/CS: 0
COC(=O)/C=C\CS: 4